Vibrations, calculated (isolated molecules, harmonic)

O=S(=O)(NCC1CC1)c1cccc(F)c1, C10H12FNO2S:

Harmonic vibrations (cm^-1): 25, 28, 54, 82, 129, 163, 167, 224, 241, 286, 314, 330, 359, 398, 448, 453, 498, 523, 528, 589, 613, 633, 697, 708, 785, 806, 820, 839, 885, 907, 917, 925, 926, 972, 999, 1018, 1043, 1053, 1083, 1089, 1107, 1112, 1142, 1175, 1188, 1202, 1204, 1226, 1260, 1282, 1298, 1337, 1349, 1394, 1433, 1457, 1465, 1475, 1514, 1516, 1523, 1640, 1644, 2993, 3109, 3140, 3151, 3180, 3199, 3214, 3220, 3221, 3231, 3246, 3557
Zero-point energy: 132.9 kcal/mol
Entropy at 298.15 K (vibrations below 60 cm^-1 counted as 60): 493.8 J/(mol K)
Rotational constants (GHz): 0.671, 0.373, 0.302

O=S(=O)(NCC1CC1)c1cccc(O)c1, C10H13NO3S:

Harmonic vibrations (cm^-1): 24, 28, 54, 83, 129, 161, 168, 226, 232, 288, 314, 328, 346, 357, 398, 446, 453, 499, 526, 537, 589, 618, 635, 698, 712, 785, 797, 820, 839, 886, 904, 909, 919, 926, 972, 990, 1013, 1042, 1053, 1082, 1100, 1109, 1115, 1142, 1178, 1188, 1199, 1204, 1206, 1226, 1282, 1291, 1331, 1346, 1348, 1393, 1432, 1457, 1474, 1499, 1514, 1516, 1523, 1639, 1654, 2993, 3110, 3139, 3150, 3172, 3179, 3200, 3218, 3218, 3231, 3245, 3557, 3840
Zero-point energy: 140.7 kcal/mol
Entropy at 298.15 K (vibrations below 60 cm^-1 counted as 60): 498.7 J/(mol K)
Rotational constants (GHz): 0.671, 0.382, 0.308

O=S(=O)(NCCO)c1cccc(Cl)c1, C8H10ClNO3S:

Harmonic vibrations (cm^-1): 22, 31, 65, 107, 138, 151, 191, 199, 244, 265, 277, 324, 332, 384, 428, 440, 466, 500, 520, 588, 607, 652, 687, 697, 804, 805, 849, 919, 932, 935, 971, 1001, 1015, 1097, 1101, 1107, 1112, 1140, 1148, 1183, 1208, 1214, 1272, 1291, 1307, 1330, 1381, 1404, 1443, 1452, 1464, 1500, 1509, 1522, 1622, 1628, 3017, 3030, 3081, 3126, 3198, 3212, 3218, 3219, 3554, 3867
Zero-point energy: 113.7 kcal/mol
Entropy at 298.15 K (vibrations below 60 cm^-1 counted as 60): 491.7 J/(mol K)
Rotational constants (GHz): 0.740, 0.331, 0.297